## Computed electron affinities of radicals (isolated molecules, 298.15 K, ±0.02 eV)

| radical | anion | electron affinity (eV) |
| --- | --- | --- |
| N#C[C]1CCN(CO)C(=O)C1 | N#C[C-]1CCN(CO)C(=O)C1 | 1.835 |
| N#CC1CCN(C[O])C(=O)C1 | N#CC1CCN(C[O-])C(=O)C1 | 2.812 |
| N#CC1[CH]C(=O)N(CO)CC1 | N#CC1[CH-]C(=O)N(CO)CC1 | 2.351 |
| N#C[CH]C1C=CCOO1 | N#C[CH-]C1C=CCOO1 | 2.115 |
| CC1=NC(C#N)=C[N]1 | Cc1nc(C#N)c[n-]1 | 3.368 |
| CC(C)C(CC(F)F)=N[O] | CC(C)C(CC(F)F)=N[O-] | 1.959 |
| N#C[CH]C(O)C(O)CF | N#C[CH-]C(O)C(O)CF | 2.227 |
| N#CCC([O])C(O)CF | N#CCC([O-])C(O)CF | 3.341 |
| N#CCC(O)C([O])CF | N#CCC(O)C([O-])CF | 3.267 |
| [O]CCc1cccc(CCl)c1 | [O-]CCc1cccc(CCl)c1 | 2.244 |